# Computed conformers (isolated molecules, atoms numbered as in the SMILES, hydrogens last, ±0.1 kcal/mol)

## N#Cn1cccc1/C=C/C(=O)O

| conformer | shape | energy above the lowest (kcal/mol) |
| --- | --- | --- |
| 1 | C6-C7-C8-C9 -179°; C8-C9-C10-O11 0°; C9-C10-O12-H18 180° | 0.00 |
| 2 | C6-C7-C8-C9 0°; C8-C9-C10-O11 0°; C9-C10-O12-H18 180° | 0.38 |
| 3 | C6-C7-C8-C9 1°; C8-C9-C10-O11 -180°; C9-C10-O12-H18 -180° | 0.50 |
| 4 | C6-C7-C8-C9 -179°; C8-C9-C10-O11 -180°; C9-C10-O12-H18 -180° | 0.89 |

## N#Cn1cnc(C(=O)[C@H](OC(F)(F)F)c2cccnn2)c1NO

| conformer | shape | energy above the lowest (kcal/mol) |
| --- | --- | --- |
| 1 | N5-C6-C7-O8 -179°; C6-C7-C9-O10 -166°; C7-C9-O10-C11 95°; C9-O10-C11-F12 -173°; C7-C9-C15-C16 -174°; hydrogen bond N22-H···O8 2.21 Å | 0.00 |
| 2 | N5-C6-C7-O8 -174°; C6-C7-C9-O10 -147°; C7-C9-O10-C11 85°; C9-O10-C11-F12 -173°; C7-C9-C15-C16 73°; hydrogen bond N22-H···O8 2.17 Å | 0.03 |
| 3 | N5-C6-C7-O8 -176°; C6-C7-C9-O10 58°; C7-C9-O10-C11 85°; C9-O10-C11-F12 -180°; C7-C9-C15-C16 144°; hydrogen bond N22-H···O8 2.17 Å | 0.51 |
| 4 | N5-C6-C7-O8 -180°; C6-C7-C9-O10 61°; C7-C9-O10-C11 82°; C9-O10-C11-F12 -61°; C7-C9-C15-C16 143°; hydrogen bond N22-H···O8 2.16 Å | 0.69 |

## N#Cn1cnc([C@H](NN)c2c[nH]nn2)n1

| conformer | shape | energy above the lowest (kcal/mol) |
| --- | --- | --- |
| 1 | N5-C6-C7-N8 -169°; C6-C7-N8-N9 61°; C7-N8-N9-H19 153°; C6-C7-C10-C11 -130° | 0.00 |
| 2 | N5-C6-C7-N8 20°; C6-C7-N8-N9 58°; C7-N8-N9-H19 152°; C6-C7-C10-C11 -133° | 0.37 |
| 3 | N5-C6-C7-N8 -58°; C6-C7-N8-N9 -69°; C7-N8-N9-H19 156°; C6-C7-C10-C11 -23° | 0.87 |
| 4 | N5-C6-C7-N8 -144°; C6-C7-N8-N9 59°; C7-N8-N9-H19 -39°; C6-C7-C10-C11 158° | 1.60 |
| 5 | N5-C6-C7-N8 98°; C6-C7-N8-N9 -71°; C7-N8-N9-H19 156°; C6-C7-C10-C11 1° | 2.00 |

## N#Cn1cnnc1/N=C/c1ncno1

| conformer | shape | energy above the lowest (kcal/mol) |
| --- | --- | --- |
| 1 | N6-C7-N8-C9 1°; N8-C9-C10-N11 180° | 0.00 |
| 2 | N6-C7-N8-C9 0°; N8-C9-C10-N11 0° | 1.27 |